Computed geometry and vibrations (isolated molecules, Å, at the energy minimum)

C1CCC[C@@H]2NCCCNC[C@@H]2CC1, C12H24N2:

Vibrational wavenumbers, cm⁻¹: 95, 117, 118, 141, 197, 232, 247, 260, 281, 292, 327, 334, 352, 368, 425, 443, 452, 525, 543, 617, 676, 734, 755, 781, 790, 807, 828, 835, 859, 870, 900, 925, 937, 943, 983, 993, 1002, 1011, 1043, 1081, 1092, 1096, 1121, 1143, 1150, 1161, 1167, 1179, 1184, 1212, 1237, 1249, 1258, 1274, 1287, 1304, 1315, 1317, 1332, 1345, 1360, 1372, 1374, 1375, 1387, 1393, 1400, 1402, 1408, 1413, 1420, 1423, 1478, 1480, 1485, 1490, 1494, 1497, 1500, 1506, 1510, 1514, 1532, 1556, 2950, 2993, 2999, 3010, 3013, 3016, 3020, 3022, 3032, 3040, 3041, 3046, 3048, 3049, 3051, 3055, 3064, 3066, 3073, 3084, 3093, 3112, 3536, 3559
Zero-point energy: 224.8 kcal/mol
Entropy at 298.15 K (vibrations below 60 cm^-1 counted as 60): 458.5 J/(mol K)
Rotational constants (GHz): 1.263, 0.484, 0.390

38
C12H24N2
C 0.7924 -1.7907 2.6536
C -0.6064 2.3599 -1.4984
H -0.3042 0.1831 -4.2082
H -1.0065 2.1620 0.5910
N -0.0789 0.5573 2.5639
C -0.0163 1.6699 -2.7232
H -1.1503 -0.6858 1.0381
C 0.3229 -0.5618 3.4218
C -0.8917 -0.7704 -2.3836
C 0.9310 1.0102 1.5997
C 0.4794 -0.7719 -0.1633
H 1.7498 -1.5770 2.1758
H -0.5452 -0.8273 4.0293
H 0.0631 2.4136 -3.5197
H 1.0101 1.3640 -2.5095
H -1.5704 0.8163 -0.3410
N -0.6203 -1.4116 0.5759
H 1.3803 1.1395 -0.4556
H 1.1269 -0.2734 4.1141
C -0.1926 -2.3382 1.6188
H -1.5924 2.7590 -1.7521
H -1.0940 -2.6847 2.1293
C 0.3946 -1.1637 -1.6472
H 0.4812 -2.2519 -1.6590
C 0.5513 0.7358 0.1359
C -0.7325 1.5033 -0.2363
H -0.3471 1.3266 3.1582
H -1.1917 -1.5979 -3.0286
H 1.2733 -0.7819 -2.1767
H 0.9989 -2.5766 3.3846
H 0.0228 3.2241 -1.2658
C -0.7904 0.4758 -3.2737
H -1.6950 -0.6756 -1.6551
H 1.9059 0.5614 1.8185
H 0.2535 -3.2161 1.1444
H 1.0588 2.0901 1.7041
H 1.4289 -1.1930 0.1868
H -1.7993 0.7978 -3.5468

C1CCC[C@@H]2S[C@@H]3CCCC[C@@H]3C[C@@H]2CC1, C15H26S:

Vibrational wavenumbers, cm⁻¹: 76, 87, 111, 138, 171, 206, 217, 235, 260, 292, 299, 319, 333, 342, 363, 386, 410, 433, 466, 490, 516, 540, 589, 640, 726, 743, 758, 805, 819, 821, 833, 845, 850, 871, 908, 917, 928, 930, 978, 986, 992, 1001, 1027, 1052, 1059, 1063, 1082, 1098, 1108, 1113, 1134, 1138, 1153, 1164, 1175, 1182, 1212, 1228, 1241, 1256, 1266, 1282, 1283, 1289, 1306, 1310, 1319, 1325, 1330, 1348, 1360, 1367, 1369, 1372, 1381, 1388, 1392, 1394, 1401, 1402, 1408, 1412, 1415, 1483, 1485, 1488, 1489, 1495, 1495, 1496, 1501, 1510, 1511, 1529, 3009, 3012, 3016, 3016, 3017, 3018, 3021, 3027, 3028, 3030, 3031, 3036, 3047, 3050, 3053, 3055, 3063, 3064, 3065, 3069, 3074, 3075, 3079, 3092, 3099, 3111
Zero-point energy: 244.4 kcal/mol
Entropy at 298.15 K (vibrations below 60 cm^-1 counted as 60): 491.3 J/(mol K)
Rotational constants (GHz): 0.821, 0.325, 0.294

42
C15H26S
H -1.8705 1.9636 -2.2551
C -1.8254 -0.5867 -3.2622
H -0.1872 -0.9656 -4.6213
H -3.1083 -0.0401 -1.5988
H -2.0929 -0.4965 1.1130
C -1.0078 -0.7715 2.9212
C 1.5260 -1.2595 3.1636
C 0.2994 -0.4971 3.6540
C 0.1116 1.2325 -1.9312
H 0.6420 -0.5858 -0.8757
C 0.3222 0.7005 -3.3531
H -0.5501 1.5884 2.0155
H 2.0604 1.1439 2.3037
C -1.3831 1.2399 -1.5935
H -1.2670 -1.8278 3.0333
H 0.4526 2.2716 -1.9023
H -0.5080 -1.1646 0.8524
H 0.1502 -0.7457 4.7070
H 0.1352 -1.4156 -2.9593
H 1.3931 0.6460 -3.5623
C -1.0542 -0.4210 1.4312
H -1.6295 -0.8596 -1.1414
H 1.4408 -1.5049 1.0087
H -0.1026 1.4187 -4.0611
H 0.5087 0.5747 3.6373
C 0.9415 0.4646 -0.9022
C 2.0173 0.5504 1.3870
H 1.9840 0.4735 -1.2343
H -2.2975 -1.5586 -3.4138
C -0.5388 0.9931 1.0978
H 1.0740 2.1476 0.3757
H 3.0344 -1.3261 1.6626
C -0.3378 -0.6550 -3.5863
H -1.7986 -0.2077 3.4234
H 2.9384 0.7805 0.8464
H 2.3430 -1.0397 3.8558
H 1.3395 -2.3337 3.2458
H -2.3106 0.1139 -3.9491
C 2.0156 -0.9438 1.7440
C -2.0446 -0.1183 -1.8260
S -1.6929 1.9443 0.0511
C 0.8775 1.0774 0.4986

C1CCC[C@@H]2S[C@@H]3CCCC[C@@H]3C[C@H]2CC1, C15H26S:

Vibrational wavenumbers, cm⁻¹: 56, 64, 109, 132, 153, 162, 230, 254, 271, 278, 304, 316, 323, 352, 354, 376, 424, 438, 456, 462, 496, 551, 573, 657, 722, 730, 750, 791, 808, 826, 840, 847, 852, 865, 891, 920, 939, 956, 966, 981, 1000, 1034, 1043, 1055, 1059, 1072, 1091, 1108, 1115, 1121, 1131, 1142, 1144, 1158, 1162, 1184, 1215, 1217, 1237, 1250, 1265, 1270, 1285, 1302, 1309, 1314, 1324, 1330, 1335, 1338, 1364, 1367, 1377, 1379, 1384, 1389, 1392, 1393, 1396, 1405, 1406, 1411, 1418, 1479, 1483, 1485, 1488, 1489, 1493, 1494, 1496, 1505, 1509, 1529, 2976, 2998, 3003, 3012, 3013, 3015, 3016, 3018, 3022, 3027, 3032, 3033, 3036, 3038, 3044, 3050, 3054, 3056, 3065, 3072, 3074, 3075, 3080, 3086, 3087, 3113
Zero-point energy: 244.0 kcal/mol
Entropy at 298.15 K (vibrations below 60 cm^-1 counted as 60): 498.9 J/(mol K)
Rotational constants (GHz): 1.068, 0.284, 0.248

42
C15H26S
H -0.7647 2.6790 -1.6903
H -2.4171 -0.8498 0.1607
C 1.4668 1.8064 -0.3933
H 0.9216 -4.0993 1.4925
H 0.7018 -1.7606 1.9775
C -0.8090 4.0421 0.0017
H 2.0169 3.8718 -0.2311
C -1.7137 1.6221 -0.0619
H -1.6230 4.5055 0.5654
C -1.4059 2.9085 -0.8405
C -0.0969 -4.0485 -1.0937
C 0.7301 -2.0555 0.9246
C -0.6995 -2.1033 0.3877
H -1.8466 1.8505 1.0003
H 2.4601 -3.3288 1.1326
C 1.3476 -3.9833 -0.6093
H 0.5196 4.5295 1.5960
H 2.4896 1.4688 -0.5766
C -1.3886 -0.7492 0.5179
H -1.2432 -2.8025 1.0372
C 1.4230 -3.4122 0.8036
C 0.2727 3.6479 1.0003
H -0.1332 2.9221 1.7085
H 0.6550 0.8646 1.3851
C -0.7393 0.4389 -0.2055
H -0.6560 0.2097 -1.2736
H -0.1363 -4.4371 -2.1123
H -0.4205 4.8173 -0.6643
H 1.0368 1.9790 -1.3780
H -0.2403 -1.9992 -1.7162
H -1.4571 -0.4922 1.5818
C 1.5665 3.1066 0.4069
H -2.3348 3.2832 -1.2735
H 1.7994 -4.9763 -0.6255
S 1.7197 -0.8067 0.0603
H 1.9280 -3.3560 -1.2897
H 2.2692 2.9400 1.2276
H -1.7969 -2.7315 -1.3488
H -2.6809 1.2429 -0.3982
C 0.6903 0.6759 0.3065
H -0.6574 -4.7472 -0.4642
C -0.7540 -2.6735 -1.0279